Isomers of C14H20O (computed, isolated molecules, 298.15 K, machine-learned potential, ±0.2 kcal/mol)

isomer                             ΔH relative to the lowest isomer listed (kcal/mol)
Cc1ccc([C@@H]2CC[C@@H](CCO)C2)cc1  0.0
Cc1ccc([C@@H]2CC[C@H](CCO)C2)cc1   0.1